## Bond lengths and angles (computed, gas phase, atoms numbered as in the SMILES, hydrogens last)

### C=CC[C@@H](C=C)S/C=C\C=O

bond: length (Å)
C1=C2: 1.332
C2-C3: 1.497
C3-C4: 1.533
C4-C5: 1.491
C5=C6: 1.333
C4-S7: 1.831
S7-C8: 1.739
C8=C9: 1.346
C9-C10: 1.461
C10=O11: 1.214
C1-H12: 1.082
C1-H13: 1.080
C2-H14: 1.084
C3-H15: 1.094
C3-H16: 1.091
C4-H17: 1.091
C5-H18: 1.085
C6-H19: 1.082
C6-H20: 1.080
C8-H21: 1.084
C9-H22: 1.081
C10-H23: 1.105

angle: value (degrees)
C1-C2-C3: 123.6
C2-C3-C4: 111.8
C3-C4-C5: 112.6
C3-C4-S7: 105.8
C5-C4-S7: 110.7
C4-C5-C6: 123.8
C4-S7-C8: 100.5
S7-C8-C9: 125.9
C8-C9-C10: 123.5
C9-C10-O11: 123.6

### C=CC[C@@H](C=C)S/C=C\CC(C)=O

bond: length (Å)
C1=C2: 1.332
C2-C3: 1.496
C3-C4: 1.526
C4-C5: 1.498
C5=C6: 1.333
C4-S7: 1.834
S7-C8: 1.755
C8=C9: 1.337
C9-C10: 1.491
C10-C11: 1.516
C11-C12: 1.507
C11=O13: 1.211
C1-H14: 1.083
C1-H15: 1.081
C2-H16: 1.086
C3-H17: 1.091
C3-H18: 1.094
C4-H19: 1.094
C5-H20: 1.084
C6-H21: 1.081
C6-H22: 1.080
C8-H23: 1.084
C9-H24: 1.083
C10-H25: 1.092
C10-H26: 1.095
C12-H27: 1.091
C12-H28: 1.085
C12-H29: 1.090

angle: value (degrees)
C1-C2-C3: 124.0
C2-C3-C4: 113.2
C3-C4-C5: 114.8
C3-C4-S7: 112.0
C5-C4-S7: 109.4
C4-C5-C6: 125.7
C4-S7-C8: 99.3
S7-C8-C9: 123.7
C8-C9-C10: 125.2
C9-C10-C11: 113.0
C10-C11-C12: 115.6
C10-C11-O13: 122.3
C12-C11-O13: 122.0

### C=CC[C@@H](C=C)S/C=C/CCl

bond: length (Å)
C1=C2: 1.332
C2-C3: 1.497
C3-C4: 1.533
C4-C5: 1.492
C5=C6: 1.333
C4-S7: 1.829
S7-C8: 1.746
C8=C9: 1.336
C9-C10: 1.485
C10-Cl11: 1.801
C1-H12: 1.080
C1-H13: 1.082
C2-H14: 1.084
C3-H15: 1.094
C3-H16: 1.091
C4-H17: 1.091
C5-H18: 1.085
C6-H19: 1.080
C6-H20: 1.082
C8-H21: 1.085
C9-H22: 1.083
C10-H23: 1.086
C10-H24: 1.086

angle: value (degrees)
C1-C2-C3: 123.8
C2-C3-C4: 111.9
C3-C4-C5: 112.5
C3-C4-S7: 106.1
C5-C4-S7: 110.5
C4-C5-C6: 124.0
C4-S7-C8: 100.7
S7-C8-C9: 123.0
C8-C9-C10: 121.9
C9-C10-Cl11: 110.9

### C=CC[C@@H](C=C)S/C=C/Cl

bond: length (Å)
C1=C2: 1.332
C2-C3: 1.497
C3-C4: 1.533
C4-C5: 1.492
C5=C6: 1.333
C4-S7: 1.830
S7-C8: 1.749
C8=C9: 1.332
C9-Cl10: 1.725
C1-H11: 1.082
C1-H12: 1.080
C2-H13: 1.084
C3-H14: 1.094
C3-H15: 1.091
C4-H16: 1.091
C5-H17: 1.085
C6-H18: 1.080
C6-H19: 1.082
C8-H20: 1.083
C9-H21: 1.079

angle: value (degrees)
C1-C2-C3: 123.8
C2-C3-C4: 111.7
C3-C4-C5: 112.4
C3-C4-S7: 106.2
C5-C4-S7: 110.1
C4-C5-C6: 124.1
C4-S7-C8: 100.3
S7-C8-C9: 120.6
C8-C9-Cl10: 121.9

### C=CC[C@@H](C=C)S/C=C\Cl

bond: length (Å)
C1=C2: 1.331
C2-C3: 1.495
C3-C4: 1.528
C4-C5: 1.498
C5=C6: 1.333
C4-S7: 1.830
S7-C8: 1.739
C8=C9: 1.333
C9-Cl10: 1.722
C1-H11: 1.082
C1-H12: 1.080
C2-H13: 1.086
C3-H14: 1.094
C3-H15: 1.092
C4-H16: 1.094
C5-H17: 1.084
C6-H18: 1.080
C6-H19: 1.081
C8-H20: 1.083
C9-H21: 1.077

angle: value (degrees)
C1-C2-C3: 124.2
C2-C3-C4: 112.9
C3-C4-C5: 115.0
C3-C4-S7: 112.6
C5-C4-S7: 109.9
C4-C5-C6: 125.6
C4-S7-C8: 99.7
S7-C8-C9: 124.1
C8-C9-Cl10: 122.4

### C=CC[C@@H](C=C)S/C=C/N

bond: length (Å)
C1=C2: 1.332
C2-C3: 1.498
C3-C4: 1.532
C4-C5: 1.495
C5=C6: 1.332
C4-S7: 1.834
S7-C8: 1.753
C8=C9: 1.342
C9-N10: 1.383
C1-H11: 1.083
C1-H12: 1.081
C2-H13: 1.084
C3-H14: 1.090
C3-H15: 1.093
C4-H16: 1.091
C5-H17: 1.086
C6-H18: 1.080
C6-H19: 1.082
C8-H20: 1.084
C9-H21: 1.082
N10-H22: 1.006
N10-H23: 1.004

angle: value (degrees)
C1-C2-C3: 123.9
C2-C3-C4: 111.9
C3-C4-C5: 111.9
C3-C4-S7: 111.6
C5-C4-S7: 106.2
C4-C5-C6: 124.2
C4-S7-C8: 102.4
S7-C8-C9: 120.5
C8-C9-N10: 125.6